## Calculated vibrations (isolated molecules, harmonic)

### Cc1cncc(NC[C@@H](O)c2cn(C)cc2[N+](=O)[O-])n1, C12H15N5O3

Vibrational wavenumbers, cm⁻¹: 11, 20, 37, 45, 61, 90, 108, 116, 150, 172, 187, 193, 202, 220, 237, 309, 323, 351, 353, 362, 409, 438, 458, 468, 562, 568, 602, 611, 615, 634, 645, 695, 714, 724, 746, 766, 778, 825, 832, 838, 858, 906, 916, 973, 1006, 1032, 1038, 1052, 1063, 1092, 1108, 1135, 1146, 1155, 1169, 1174, 1225, 1238, 1277, 1299, 1304, 1338, 1369, 1371, 1388, 1401, 1415, 1433, 1437, 1461, 1468, 1476, 1485, 1490, 1497, 1498, 1520, 1531, 1550, 1560, 1572, 1597, 1610, 1646, 3045, 3057, 3060, 3072, 3114, 3134, 3141, 3154, 3156, 3160, 3197, 3276, 3284, 3569, 3663
Zero-point energy: 729 kJ/mol
Entropy at 298.15 K (vibrations below 60 cm^-1 counted as 60): 588.4 J/(mol K)
Rotational constants (GHz): 0.531, 0.248, 0.226

### Cc1cncc(OCc2cc(O)cc(Cl)c2C)n1, C13H13ClN2O2

Vibrational wavenumbers, cm⁻¹: 18, 31, 39, 92, 102, 113, 146, 154, 189, 201, 227, 242, 285, 312, 327, 336, 358, 382, 423, 468, 474, 480, 526, 547, 553, 597, 610, 619, 675, 715, 738, 763, 768, 854, 869, 879, 891, 937, 959, 982, 1008, 1034, 1038, 1050, 1057, 1064, 1075, 1150, 1169, 1197, 1224, 1228, 1254, 1285, 1294, 1323, 1332, 1349, 1400, 1417, 1425, 1451, 1474, 1476, 1486, 1488, 1498, 1507, 1514, 1518, 1592, 1631, 1633, 1666, 3047, 3048, 3083, 3107, 3118, 3138, 3140, 3163, 3189, 3190, 3194, 3206, 3843
Zero-point energy: 632 kJ/mol
Entropy at 298.15 K (vibrations below 60 cm^-1 counted as 60): 545.3 J/(mol K)
Rotational constants (GHz): 0.574, 0.246, 0.205

### Cc1cncc(S(=O)(=O)c2cccnn2)c1, C10H9N3O2S

Vibrational wavenumbers, cm⁻¹: 29, 36, 47, 50, 134, 151, 181, 215, 247, 282, 301, 323, 355, 369, 433, 443, 479, 509, 543, 586, 624, 633, 698, 715, 762, 763, 824, 902, 909, 956, 976, 986, 1016, 1021, 1027, 1045, 1062, 1071, 1091, 1124, 1151, 1173, 1180, 1197, 1227, 1258, 1275, 1347, 1387, 1410, 1423, 1448, 1456, 1472, 1495, 1508, 1596, 1607, 1611, 1638, 3046, 3117, 3134, 3163, 3198, 3199, 3202, 3214, 3226
Zero-point energy: 480 kJ/mol
Entropy at 298.15 K (vibrations below 60 cm^-1 counted as 60): 495.8 J/(mol K)
Rotational constants (GHz): 0.821, 0.348, 0.306

### Cc1cncc2c1[C@@H](C)[C@@H](N)[C@@H](Br)C2, C11H15BrN2

Vibrational wavenumbers, cm⁻¹: 41, 81, 116, 152, 204, 211, 217, 247, 267, 276, 298, 329, 341, 375, 418, 458, 489, 498, 557, 590, 599, 619, 687, 762, 777, 796, 871, 898, 920, 933, 959, 972, 997, 1010, 1041, 1058, 1062, 1099, 1121, 1162, 1177, 1187, 1210, 1233, 1248, 1264, 1287, 1301, 1317, 1335, 1348, 1376, 1400, 1406, 1412, 1420, 1450, 1478, 1488, 1499, 1509, 1522, 1530, 1606, 1630, 1662, 2983, 3004, 3039, 3042, 3065, 3100, 3112, 3113, 3117, 3122, 3151, 3155, 3177, 3501, 3593
Zero-point energy: 646 kJ/mol
Entropy at 298.15 K (vibrations below 60 cm^-1 counted as 60): 473.2 J/(mol K)
Rotational constants (GHz): 1.029, 0.304, 0.253